**Bond dissociation enthalpy by substituent, calculated (isolated molecules, 298.15 K, machine-learned potential, ±0.5 kcal/mol)**

substituent,molecule,product,bond dissociation enthalpy (kcal/mol)
ethynyl,C#CC(O)(CNC(C)=O)OC,C#C[C](CNC(C)=O)OC + [OH],89.9
silyl,COC(O)([SiH3])CNC(C)=O,CO[C]([SiH3])CNC(C)=O + [OH],92.2
carboxy,COC(O)(CNC(C)=O)C(=O)O,CO[C](CNC(C)=O)C(=O)O + [OH],93.8
difluoromethyl,COC(O)(CNC(C)=O)C(F)F,CO[C](CNC(C)=O)C(F)F + [OH],101.1
H,COC(O)CNC(C)=O,CO[CH]CNC(C)=O + [OH],101.8
hydroxy,COC(O)(O)CNC(C)=O,CO[C](O)CNC(C)=O + [OH],103.8